## Vibrations, computed (gas phase, harmonic)

### CO/C(COC(F)(F)F)=N/CC(C)=O, C7H10F3NO3

Frequencies (harmonic, cm-1): 25, 40, 54, 78, 98, 105, 130, 165, 193, 205, 209, 252, 295, 326, 362, 433, 441, 463, 494, 557, 605, 627, 642, 670, 735, 816, 856, 880, 916, 980, 1013, 1054, 1081, 1117, 1142, 1187, 1196, 1207, 1231, 1255, 1275, 1284, 1303, 1323, 1376, 1399, 1441, 1472, 1479, 1482, 1487, 1491, 1501, 1509, 1754, 1784, 3036, 3044, 3061, 3075, 3081, 3115, 3141, 3144, 3165, 3174
Zero-point energy: 112.3 kcal/mol
Entropy at 298.15 K (vibrations below 60 cm^-1 counted as 60): 512.2 J/(mol K)
Rotational constants (GHz): 0.879, 0.525, 0.381

### CC(=N)CCCl, C4H8ClN

Frequencies (harmonic, cm-1): 73, 96, 143, 164, 289, 397, 459, 550, 747, 762, 862, 879, 980, 1032, 1075, 1099, 1120, 1178, 1254, 1312, 1337, 1405, 1436, 1475, 1484, 1490, 1499, 1706, 3037, 3042, 3077, 3110, 3119, 3135, 3182, 3452
Zero-point energy: 73.6 kcal/mol
Entropy at 298.15 K (vibrations below 60 cm^-1 counted as 60): 358.9 J/(mol K)
Rotational constants (GHz): 8.195, 1.182, 1.053

### CCOC1(CCO)CCCC1, C9H18O2

Frequencies (harmonic, cm-1): 39, 69, 100, 114, 142, 160, 222, 256, 267, 307, 349, 360, 428, 435, 549, 577, 622, 652, 714, 797, 824, 830, 864, 895, 908, 948, 965, 980, 1007, 1037, 1052, 1069, 1089, 1110, 1140, 1143, 1183, 1191, 1216, 1218, 1262, 1268, 1273, 1298, 1313, 1319, 1332, 1346, 1371, 1388, 1396, 1406, 1433, 1461, 1480, 1490, 1495, 1501, 1505, 1508, 1525, 1532, 1533, 3008, 3023, 3038, 3044, 3048, 3058, 3061, 3065, 3069, 3082, 3090, 3092, 3103, 3115, 3124, 3129, 3134, 3745
Zero-point energy: 166.2 kcal/mol
Entropy at 298.15 K (vibrations below 60 cm^-1 counted as 60): 449.0 J/(mol K)
Rotational constants (GHz): 1.453, 0.863, 0.648

### N#CC1=CCC[C@H]1[C@@H]1CO1, C8H9NO

Frequencies (harmonic, cm-1): 72, 102, 126, 160, 229, 245, 362, 418, 477, 538, 556, 652, 707, 768, 832, 863, 890, 898, 936, 949, 995, 1034, 1059, 1093, 1104, 1155, 1169, 1176, 1194, 1249, 1273, 1289, 1300, 1336, 1352, 1376, 1435, 1480, 1501, 1538, 1665, 2271, 3052, 3060, 3070, 3098, 3121, 3122, 3126, 3213, 3220
Zero-point energy: 97.1 kcal/mol
Entropy at 298.15 K (vibrations below 60 cm^-1 counted as 60): 389.5 J/(mol K)
Rotational constants (GHz): 1.729, 1.413, 0.958

### N[C@](O)([SiH3])CCF, C3H10FNOSi

Frequencies (harmonic, cm-1): 62, 160, 175, 207, 208, 296, 315, 357, 373, 408, 454, 526, 622, 640, 668, 854, 876, 918, 929, 946, 958, 967, 1077, 1087, 1102, 1148, 1247, 1279, 1329, 1354, 1400, 1430, 1463, 1526, 1673, 2245, 2253, 2265, 3028, 3063, 3093, 3123, 3473, 3567, 3798
Zero-point energy: 84.3 kcal/mol
Entropy at 298.15 K (vibrations below 60 cm^-1 counted as 60): 384.8 J/(mol K)
Rotational constants (GHz): 2.759, 1.571, 1.370

### COC(=O)CSCc1ccc(C)cc1, C11H14O2S

Frequencies (harmonic, cm-1): 27, 32, 45, 50, 69, 107, 126, 152, 167, 226, 261, 298, 311, 349, 380, 414, 426, 468, 536, 612, 649, 689, 722, 744, 761, 810, 836, 846, 848, 858, 885, 954, 970, 988, 1009, 1042, 1054, 1065, 1128, 1154, 1185, 1187, 1204, 1220, 1231, 1243, 1252, 1281, 1330, 1332, 1351, 1418, 1444, 1457, 1471, 1481, 1495, 1497, 1504, 1508, 1555, 1624, 1664, 1778, 3039, 3063, 3067, 3079, 3104, 3124, 3127, 3150, 3154, 3166, 3172, 3183, 3183, 3189
Zero-point energy: 143.8 kcal/mol
Entropy at 298.15 K (vibrations below 60 cm^-1 counted as 60): 517.4 J/(mol K)
Rotational constants (GHz): 1.320, 0.299, 0.266